**Heats of reaction (computed, isolated molecules, 298.15 K, ±1.8 to 5 kJ/mol)**

reaction	type	heat of reaction (kJ/mol)	ΔG (kJ/mol)
OCc1cccc(C=CCS)c1 + Br ⇌ OCc1cccc(CC(Br)CS)c1	addition of hydrogen bromide to the C=C bond	-65	-16
OCc1cccc(C=CCS)c1 + O ⇌ OCc1cccc(C(O)CCS)c1	addition of water to the C=C bond	-33	16
OCc1cccc(C=CCS)c1 + ClCl ⇌ OCc1cc(Cl)cc(C=CCS)c1 + Cl	chlorination of the aromatic ring	-123	-120
OCc1cccc(C=CCS)c1 + C ⇌ C=Cc1cccc(CO)c1 + CCS	exchange of groups with methane	23	14
OCc1cccc(C=CCS)c1 + ClCl ⇌ OCc1cccc(C=CC(S)Cl)c1 + Cl	chlorination of a saturated carbon	-111	-109
OCc1cccc(C=CCS)c1 + C ⇌ CC=Cc1cccc(CO)c1 + CS	exchange of groups with methane	15	6
OCc1cccc(C=CCS)c1 + O ⇌ OCc1cccc(CC(O)CS)c1	addition of water to the C=C bond	-38	13
OCc1cccc(C=CCS)c1 + C=CC=C ⇌ OCc1cccc(C2CC=CCC2CS)c1	Diels-Alder reaction with 1,3-butadiene	-156	-91
O=CC=COO + OO ⇌ O=C(O)C=COO + O	oxidation of the C(=O)-H group with hydrogen peroxide	-365	-360
O=CC=COO + [H][H] ⇌ O=CCCOO	hydrogenation of the C=C bond	-99	-58
O=CC=COO + CSC ⇌ O=CC=CO + CS(C)=O	oxidation of dimethyl sulfide by the hydroperoxide	-229	-220
O=CC=COO + C=CC=C ⇌ O=CC1CC=CCC1OO	Diels-Alder reaction with 1,3-butadiene	-152	-85
O=CC=COO + O ⇌ OOC=CC(O)O	hydration of the carbonyl group	-9	38
O=CC=COO + O ⇌ O=CC(O)COO	addition of water to the C=C bond	-24	27
O=CC=COO + NO ⇌ ON=CC=COO + O	oxime formation	-51	-43
O=CC=COO + Br ⇌ O=CC(Br)COO	addition of hydrogen bromide to the C=C bond	-39	9
C#COCn1nccc1SCC(=O)NC1CCCCC1 + O ⇌ C#COCn1nccc1SCC(=O)O + NC1CCCCC1	hydrolysis of the C(=O)-N bond	38	28
C#COCn1nccc1SCC(=O)NC1CCCCC1 + ClCl ⇌ C#COCn1nc(Cl)cc1SCC(=O)NC1CCCCC1 + Cl	chlorination of the aromatic ring	-111	-106
C#COCn1nccc1SCC(=O)NC1CCCCC1 + ClCl ⇌ C#COCn1nccc1SCC(=O)NC1CCCC(Cl)C1 + Cl	chlorination of a saturated carbon	-140	-133
C#COCn1nccc1SCC(=O)NC1CCCCC1 + C ⇌ C#COCn1nccc1SCC + O=CNC1CCCCC1	exchange of groups with methane	36	19
C#COCn1nccc1SCC(=O)NC1CCCCC1 + O[N+](=O)[O-] ⇌ C#COCn1ncc([N+](=O)[O-])c1SCC(=O)NC1CCCCC1 + O	nitration of the aromatic ring with nitric acid	-104	-97
C#COCn1nccc1SCC(=O)NC1CCCCC1 + O[N+](=O)[O-] ⇌ C#COCn1nc([N+](=O)[O-])cc1SCC(=O)NC1CCCCC1 + O	nitration of the aromatic ring with nitric acid	-110	-101
C#COCn1nccc1SCC(=O)NC1CCCCC1 + [H][H] ⇌ C=COCn1nccc1SCC(=O)NC1CCCCC1	hydrogenation of the C#C bond to C=C	-220	-181
C#COCn1nccc1SCC(=O)NC1CCCCC1 + ClCl ⇌ C#COC(Cl)n1nccc1SCC(=O)NC1CCCCC1 + Cl	chlorination of a saturated carbon	-105	-100
CC#CCC(=O)NC(C)=O + C ⇌ C#CCC(=O)NC(C)=O + CC	exchange of groups with methane	32	33
CC#CCC(=O)NC(C)=O + ClCl ⇌ CC#CC(Cl)C(=O)NC(C)=O + Cl	chlorination of a saturated carbon	-95	-93
CC#CCC(=O)NC(C)=O + ClCl ⇌ CC#CCC(=O)NC(=O)CCl + Cl	chlorination of a saturated carbon	-97	-94
CC#CCC(=O)NC(C)=O + C ⇌ CC + CC#CCC(=O)NC=O	exchange of groups with methane	37	33
CC#CCC(=O)NC(C)=O + [H][H] ⇌ CC=CCC(=O)NC(C)=O	hydrogenation of the C#C bond to C=C	-161	-121
CC#CCC(=O)NC(C)=O + O ⇌ CC#CCC(=O)O + CC(N)=O	hydrolysis of the C(=O)-N bond	4	-8
CC#CCC(=O)NC(C)=O + O ⇌ CC#CCC(N)=O + CC(=O)O	hydrolysis of the C(=O)-N bond	-11	-20
C[Si](C)(C)C(O)CS ⇌ C[Si](C)(C)C(=O)CS + [H][H]	loss of hydrogen from the alcohol	77	40
C[Si](C)(C)C(O)CS ⇌ C[Si](C)(C)C=CS + O	loss of water	22	-26
C[Si](C)(C)C(O)CS + ClCl ⇌ C[Si](C)(C)C(O)C(S)Cl + Cl	chlorination of a saturated carbon	-118	-113
C[Si](C)(C)C(O)CS + C ⇌ CCS + C[Si](C)(C)CO	exchange of groups with methane	33	21
C[Si](C)(C)C(O)CS + ClCl ⇌ C[Si](C)(CCl)C(O)CS + Cl	chlorination of a saturated carbon	-103	-102
C[Si](C)(C)C(O)CS + C ⇌ CC(O)[Si](C)(C)C + CS	exchange of groups with methane	26	16
O=C1CC1CCl + C ⇌ CC1CC1=O + CCl	exchange of groups with methane	15	10
O=C1CC1CCl + C#N ⇌ N#CC1(O)CC1CCl	addition of hydrogen cyanide to the carbonyl group	-115	-66
O=C1CC1CCl + O ⇌ OC1(O)CC1CCl	hydration of the carbonyl group	-79	-29
O=C1CC1CCl + ClCl ⇌ O=C1CC1(Cl)CCl + Cl	chlorination of a saturated carbon	-109	-106
O=C1CC1CCl + CO ⇌ COC1(O)CC1CCl	addition of methanol to the carbonyl group	-99	-44
O=C1CC1CCl + CN ⇌ CN=C1CC1CCl + O	imine formation with methylamine	-25	-20
O=C1CC1CCl + NO ⇌ ON=C1CC1CCl + O	oxime formation	-52	-47
O=C1CC1CCl ⇌ C=C1CC1=O + Cl	loss of hydrogen chloride	95	51
O=C(CC(F)F)OO[N+](=O)[O-] + ClCl ⇌ O=C(CC(F)(F)Cl)OO[N+](=O)[O-] + Cl	chlorination of a saturated carbon	-113	-108
O=C(CC(F)F)OO[N+](=O)[O-] + C ⇌ CCC(=O)OO[N+](=O)[O-] + FCF	exchange of groups with methane	22	13
O=C(CC(F)F)OO[N+](=O)[O-] + C ⇌ CC(=O)OO[N+](=O)[O-] + CC(F)F	exchange of groups with methane	-8	-20
O=C(CC(F)F)OO[N+](=O)[O-] + ClCl ⇌ O=C(OO[N+](=O)[O-])C(Cl)C(F)F + Cl	chlorination of a saturated carbon	-89	-86
Cc1cc2ccc(N)cc2o1 + O[N+](=O)[O-] ⇌ Cc1cc2ccc(N)c([N+](=O)[O-])c2o1 + O	nitration of the aromatic ring with nitric acid	-118	-111
Cc1cc2ccc(N)cc2o1 + ClCl ⇌ Cc1cc2c(Cl)cc(N)cc2o1 + Cl	chlorination of the aromatic ring	-125	-123
Cc1cc2ccc(N)cc2o1 + ClCl ⇌ Cc1cc2ccc(N)c(Cl)c2o1 + Cl	chlorination of the aromatic ring	-121	-119
Cc1cc2ccc(N)cc2o1 + ClCl ⇌ Nc1ccc2cc(CCl)oc2c1 + Cl	chlorination of a saturated carbon	-107	-105
Cc1cc2ccc(N)cc2o1 + O[N+](=O)[O-] ⇌ Cc1cc2cc([N+](=O)[O-])c(N)cc2o1 + O	nitration of the aromatic ring with nitric acid	-135	-128
CC(=O)NCC1CO1 + O ⇌ CC(=O)NCC(O)CO	opening of the epoxide with water	-111	-61
CC(=O)NCC1CO1 + ClCl ⇌ CC(=O)NC(Cl)C1CO1 + Cl	chlorination of a saturated carbon	-127	-125
CC(=O)NCC1CO1 + O ⇌ CC(=O)O + NCC1CO1	hydrolysis of the C(=O)-N bond	25	21
CC(=O)NCC1CO1 + C ⇌ CC1CO1 + CNC(C)=O	exchange of groups with methane	21	8
CC(=O)NCC1CO1 + ClCl ⇌ CC(=O)NCC1(Cl)CO1 + Cl	chlorination of a saturated carbon	-133	-130
COOC(=O)CCC(C)=O + ClCl ⇌ CC(=O)CCC(=O)OOCCl + Cl	chlorination of a saturated carbon	-124	-121
COOC(=O)CCC(C)=O + CO ⇌ COOC(=O)CCC(C)(O)OC	addition of methanol to the carbonyl group	-36	24
COOC(=O)CCC(C)=O + O ⇌ COOC(=O)CCC(C)(O)O	hydration of the carbonyl group	-18	35
COOC(=O)CCC(C)=O + C ⇌ CCC(C)=O + COOC(C)=O	exchange of groups with methane	18	4
COOC(=O)CCC(C)=O + CN ⇌ CN=C(C)CCC(=O)OOC + O	imine formation with methylamine	-2	2
COOC(=O)CCC(C)=O + ClCl ⇌ COOC(=O)CCC(=O)CCl + Cl	chlorination of a saturated carbon	-104	-100
COOC(=O)CCC(C)=O + [H][H] ⇌ COOC(=O)CCC(C)O	hydrogenation of the C=O bond	-55	-16
COOC(=O)CCC(C)=O + NO ⇌ COOC(=O)CCC(C)=NO + O	oxime formation	-38	-29
CN(C)C1CCN(Cc2ccccc2)CC1 + O[N+](=O)[O-] ⇌ CN(C)C1CCN(Cc2ccccc2[N+](=O)[O-])CC1 + O	nitration of the aromatic ring with nitric acid	-122	-113
CN(C)C1CCN(Cc2ccccc2)CC1 + ClCl ⇌ CN(C)C1CCN(Cc2ccc(Cl)cc2)CC1 + Cl	chlorination of the aromatic ring	-124	-121
CN(C)C1CCN(Cc2ccccc2)CC1 + ClCl ⇌ CN(C)C1CCN(Cc2ccccc2)CC1Cl + Cl	chlorination of a saturated carbon	-127	-123
CN(C)C1CCN(Cc2ccccc2)CC1 + O[N+](=O)[O-] ⇌ CN(C)C1CCN(Cc2ccc([N+](=O)[O-])cc2)CC1 + O	nitration of the aromatic ring with nitric acid	-131	-124
CN(C)C1CCN(Cc2ccccc2)CC1 + C ⇌ CN1CCC(N(C)C)CC1 + Cc1ccccc1	exchange of groups with methane	18	5
CN(C)C1CCN(Cc2ccccc2)CC1 + ClCl ⇌ CN(CCl)C1CCN(Cc2ccccc2)CC1 + Cl	chlorination of a saturated carbon	-148	-145
CN(C)C1CCN(Cc2ccccc2)CC1 + ClCl ⇌ CN(C)C1CCN(Cc2ccccc2Cl)CC1 + Cl	chlorination of the aromatic ring	-120	-116
N=C(O)COc1ccccc1 + ClCl ⇌ N=C(O)COc1ccc(Cl)cc1 + Cl	chlorination of the aromatic ring	-120	-118
N=C(O)COc1ccccc1 + ClCl ⇌ N=C(O)C(Cl)Oc1ccccc1 + Cl	chlorination of a saturated carbon	-117	-114
N=C(O)COc1ccccc1 + C ⇌ CC(=N)O + COc1ccccc1	exchange of groups with methane	14	4
N=C(O)COc1ccccc1 + O[N+](=O)[O-] ⇌ N=C(O)COc1ccc([N+](=O)[O-])cc1 + O	nitration of the aromatic ring with nitric acid	-129	-122
N=C(O)COc1ccccc1 + [H][H] ⇌ NC(O)COc1ccccc1	hydrogenation of the C=N bond	-62	-26
N=C(O)COc1ccccc1 + C ⇌ CCOc1ccccc1 + N=CO	exchange of groups with methane	26	17
N=C(O)COc1ccccc1 + O[N+](=O)[O-] ⇌ N=C(O)COc1ccccc1[N+](=O)[O-] + O	nitration of the aromatic ring with nitric acid	-105	-96
N=C(O)COc1ccccc1 + ClCl ⇌ N=C(O)COc1ccccc1Cl + Cl	chlorination of the aromatic ring	-116	-114